Tautomeric equilibria, computed (gas phase, 298.15 K, machine-learned potential, ±0.016 eV)

tautomer A: tautomer B | ΔH (A to B) (eV) | ΔG (A to B) (eV)
- OC(O)=C1COOC1: O=C(O)C1COOC1 | -1.152 | -1.099